# Effects of one substituent (computed, gas phase, 298.15 K, machine-learned potential, ±2 kJ/mol)

## Bond dissociation enthalpy

substituent: molecule, product, bond dissociation enthalpy (kJ/mol)
ethyl: CCCCCCOS(C)(=O)=O, [CH2]CCCC + [CH2]OS(C)(=O)=O, 379.7
amino: CS(=O)(=O)OCCCCN, [CH2]OS(C)(=O)=O + [CH2]CCN, 384.3
chloro: CS(=O)(=O)OCCCCCl, [CH2]OS(C)(=O)=O + [CH2]CCCl, 384.5
acetoxy: CC(=O)OCCCCOS(C)(=O)=O, [CH2]CCOC(C)=O + [CH2]OS(C)(=O)=O, 386.6
methylsulfonyl: CS(=O)(=O)CCCCOS(C)(=O)=O, [CH2]CCS(C)(=O)=O + [CH2]OS(C)(=O)=O, 388.6

## Deprotonation enthalpy

substituent: molecule, product, deprotonation enthalpy (kJ/mol)
nitro: O=C(CF)C[N+](=O)[O-], O=C([CH-]F)C[N+](=O)[O-], 1453.9
chloro: O=C(CF)CCl, O=C([CH-]F)CCl, 1489.1
ethynyl: C#CCC(=O)CF, C#CCC(=O)[CH-]F, 1498.2
acetoxy: CC(=O)OCC(=O)CF, CC(=O)OCC(=O)[CH-]F, 1500.2
methyl: CCC(=O)CF, CCC(=O)[CH-]F, 1526.9

## Proton affinity

substituent: molecule, product, proton affinity (kJ/mol)
nitro: O=[N+]([O-])C1CCN(C(F)(F)F)C1, O=[N+]([O-])C1CC[NH+](C(F)(F)F)C1, 844.0
cyclopropyl: FC(F)(F)N1CCC(C2CC2)C1, FC(F)(F)[NH+]1CCC(C2CC2)C1, 875.8
dimethylamino: CN(C)C1CCN(C(F)(F)F)C1, CN(C)C1CC[NH+](C(F)(F)F)C1, 889.5
acetyl: CC(=O)C1CCN(C(F)(F)F)C1, CC(=O)C1CC[NH+](C(F)(F)F)C1, 895.4
carbamoyl: NC(=O)C1CCN(C(F)(F)F)C1, NC(=O)C1CC[NH+](C(F)(F)F)C1, 908.2